Reaction enthalpies from bond strengths, calculated (isolated molecules, 298.15 K, bond dissociation enthalpies in kJ/mol, machine-learned potential, ±3 kJ/mol):

CN(C)C=CCc1ccc([N+](=O)[O-])cc1 + ammonia, N → CN(C)C=CN + Cc1ccc([N+](=O)[O-])cc1: ΔH 30.9 kJ/mol
  broken: C-C in CN(C)C=CCc1ccc([N+](=O)[O-])cc1 374.2, N-H in ammonia, N 448.6
  formed: C-N in CN(C)C=CN 418.3, C-H in Cc1ccc([N+](=O)[O-])cc1 373.6